Calculated conformers of C=Cc1cc(-c2ccco2)n[nH]1 (gas phase, atoms numbered as in the SMILES, hydrogens last, from a machine-learned potential, ±0.1 kcal/mol)

conformer: shape | energy above the lowest (kcal/mol)
- 1: C1-C2-C3-C4 180°; C4-C5-C6-C7 179° | 0.00
- 2: C1-C2-C3-C4 1°; C4-C5-C6-C7 179° | 0.11
- 3: C1-C2-C3-C4 179°; C4-C5-C6-C7 0° | 1.50
- 4: C1-C2-C3-C4 0°; C4-C5-C6-C7 0° | 1.67